Electron affinities of radicals, calculated (gas phase, 298.15 K, machine-learned potential, ±0.03 eV):

radical                               anion                                  electron affinity (eV)
[CH2]S(=O)COC(=S)Cc1ccc(C(F)(F)F)cc1  [CH2-]S(=O)COC(=S)Cc1ccc(C(F)(F)F)cc1  2.407
CS(=O)[CH]OC(=S)Cc1ccc(C(F)(F)F)cc1   CS(=O)[CH-]OC(=S)Cc1ccc(C(F)(F)F)cc1   2.410
CSCOC(=S)[CH]C#N                      CSCOC(=S)[CH-]C#N                      3.173
CSCOC(=S)CB([O])O                     CSCOC(=S)CB([O-])O                     3.692